Molecules relaxed and distorted: calculated positions (Å); atoms in the order of the SMILES, hydrogens last

O=C1[C@H](Cl)CC[C@H]1C1CC1

245 meV higher:
atom x y z
O1 0.691 2.308 0.572
C2 0.282 1.482 -0.201
C3 0.595 1.537 -1.736
Cl4 -0.739 2.583 -2.405
C5 0.280 0.066 -2.136
C6 -0.845 -0.409 -1.204
C7 -0.503 0.218 0.154
C8 0.350 -0.683 1.015
C9 0.447 -0.423 2.486
C10 -0.325 -1.613 1.984
H11 1.480 1.932 -1.977
H12 1.194 -0.498 -1.938
H13 0.043 -0.030 -3.192
H14 -0.906 -1.494 -1.146
H15 -1.800 -0.034 -1.569
H16 -1.388 0.508 0.723
H17 1.244 -1.063 0.535
H18 1.393 -0.600 2.973
H19 -0.111 0.417 2.873
H20 -1.403 -1.573 2.039
H21 0.100 -2.594 2.130

Relaxed:
atom x y z
O1 0.691 2.308 0.572
C2 0.282 1.482 -0.201
C3 0.518 1.503 -1.715
Cl4 -0.739 2.583 -2.405
C5 0.280 0.066 -2.136
C6 -0.845 -0.409 -1.204
C7 -0.503 0.218 0.154
C8 0.350 -0.683 1.015
C9 0.447 -0.423 2.486
C10 -0.325 -1.613 1.984
H11 1.480 1.932 -1.977
H12 1.194 -0.498 -1.938
H13 0.043 -0.030 -3.192
H14 -0.906 -1.494 -1.146
H15 -1.800 -0.034 -1.569
H16 -1.388 0.508 0.723
H17 1.244 -1.063 0.535
H18 1.393 -0.600 2.973
H19 -0.111 0.417 2.873
H20 -1.403 -1.573 2.039
H21 0.100 -2.594 2.130

C#CCO/C=C/C(=O)OC

Relaxed:
atom x y z
C1 2.922 -1.950 0.533
C2 2.835 -0.834 0.087
C3 2.743 0.519 -0.459
O4 2.075 1.425 0.412
C5 0.744 1.288 0.523
C6 -0.039 0.374 -0.063
C7 -1.483 0.445 0.193
O8 -2.045 1.249 0.897
O9 -2.132 -0.526 -0.478
C10 -3.549 -0.523 -0.289
H11 2.997 -2.931 0.931
H12 2.241 0.504 -1.428
H13 3.739 0.935 -0.589
H14 0.319 2.040 1.172
H15 0.324 -0.422 -0.694
H16 -3.925 -1.336 -0.898
H17 -3.792 -0.682 0.759
H18 -3.973 0.425 -0.608

11785 meV higher:
atom x y z
C1 2.931 -1.992 0.585
C2 2.798 -0.707 0.171
C3 2.762 0.384 -0.306
O4 1.972 1.261 0.436
C5 0.925 1.263 0.634
C6 0.041 0.204 -0.083
C7 -1.578 0.420 0.353
O8 -2.087 1.211 0.944
O9 -2.303 -0.709 -0.445
C10 -3.491 -0.434 -0.200
H11 3.057 -3.140 1.135
H12 2.230 0.481 -1.429
H13 3.483 1.210 -0.721
H14 0.599 2.086 1.220
H15 0.328 -0.526 -0.790
H16 -3.963 -1.477 -0.880
H17 -3.668 -0.644 0.758
H18 -4.069 0.381 -0.597